Vibrations (calculated, gas phase, harmonic):

C=C[C@@]1(Br)[C@@H](O)C[C@H](NC)N[C@@]1(N)C(F)(F)F, C9H15BrF3N3O

Harmonic vibrations (cm^-1): 49, 74, 94, 103, 131, 144, 172, 178, 213, 222, 236, 257, 280, 290, 315, 319, 345, 361, 385, 391, 406, 442, 460, 475, 484, 510, 560, 563, 591, 621, 694, 709, 730, 764, 822, 854, 866, 896, 925, 954, 957, 1002, 1013, 1045, 1052, 1086, 1112, 1120, 1125, 1130, 1160, 1164, 1188, 1200, 1216, 1232, 1250, 1276, 1301, 1320, 1337, 1364, 1387, 1392, 1401, 1442, 1451, 1459, 1472, 1498, 1510, 1525, 1530, 1647, 1678, 2972, 2981, 3059, 3089, 3095, 3112, 3133, 3154, 3184, 3249, 3480, 3524, 3560, 3586, 3762
Zero-point energy: 159.9 kcal/mol
Entropy at 298.15 K (vibrations below 60 cm^-1 counted as 60): 542.0 J/(mol K)
Rotational constants (GHz): 0.475, 0.370, 0.284

C=C[C@@]1(Br)C[C@@H](/C=N\O)CC[C@@H](/C=N/[C@H]2CCCCO2)C1, C16H25BrN2O2

Harmonic vibrations (cm^-1): 18, 27, 35, 60, 70, 74, 92, 101, 127, 143, 156, 184, 190, 223, 241, 245, 259, 286, 292, 327, 340, 355, 387, 403, 409, 435, 455, 457, 486, 491, 515, 531, 550, 574, 616, 678, 710, 778, 797, 826, 851, 858, 865, 876, 885, 897, 914, 935, 941, 948, 954, 973, 988, 994, 1006, 1022, 1046, 1060, 1064, 1072, 1089, 1107, 1115, 1124, 1129, 1157, 1163, 1171, 1205, 1209, 1218, 1239, 1258, 1273, 1287, 1296, 1303, 1304, 1327, 1332, 1333, 1344, 1353, 1362, 1368, 1376, 1379, 1382, 1388, 1390, 1396, 1399, 1413, 1416, 1426, 1454, 1474, 1479, 1487, 1487, 1495, 1499, 1511, 1512, 1681, 1708, 1723, 2968, 2982, 3014, 3018, 3024, 3040, 3042, 3044, 3050, 3057, 3062, 3064, 3068, 3085, 3092, 3094, 3098, 3103, 3107, 3108, 3153, 3165, 3170, 3250, 3844
Zero-point energy: 249.2 kcal/mol
Entropy at 298.15 K (vibrations below 60 cm^-1 counted as 60): 639.6 J/(mol K)
Rotational constants (GHz): 0.396, 0.113, 0.101

C=C[C@@]1(Br)C[C@@H](/C=N\O)CC[C@H](/C=N/[C@@H]2CCCCO2)C1, C16H25BrN2O2

Harmonic vibrations (cm^-1): 10, 24, 41, 48, 50, 71, 82, 85, 124, 143, 155, 191, 205, 216, 244, 245, 263, 296, 328, 342, 355, 370, 399, 419, 426, 451, 466, 473, 505, 516, 530, 547, 575, 587, 628, 696, 705, 747, 801, 823, 828, 855, 860, 878, 884, 905, 927, 932, 937, 940, 947, 954, 971, 991, 998, 1024, 1042, 1044, 1066, 1076, 1098, 1103, 1121, 1127, 1133, 1154, 1164, 1164, 1204, 1206, 1211, 1236, 1240, 1274, 1287, 1295, 1298, 1304, 1308, 1329, 1333, 1334, 1341, 1354, 1369, 1373, 1377, 1383, 1389, 1393, 1394, 1398, 1404, 1409, 1417, 1455, 1479, 1483, 1487, 1488, 1499, 1510, 1512, 1525, 1682, 1699, 1719, 2971, 2982, 3020, 3025, 3035, 3040, 3043, 3044, 3058, 3067, 3072, 3078, 3080, 3086, 3092, 3092, 3107, 3107, 3115, 3120, 3150, 3158, 3162, 3247, 3844
Zero-point energy: 249.5 kcal/mol
Entropy at 298.15 K (vibrations below 60 cm^-1 counted as 60): 638.7 J/(mol K)
Rotational constants (GHz): 0.408, 0.113, 0.104